Calculated geometry and vibrations (isolated molecules, Å, at the energy minimum)

CP(C)[C@H]1C[C@]2(C)OCCC[C@H]2[C@@]1(NCc1ccccc1)C(=O)O, C19H28NO3P

Harmonic vibrations (cm^-1): 20, 23, 39, 42, 67, 84, 106, 122, 136, 145, 148, 180, 193, 203, 213, 227, 241, 256, 262, 286, 303, 308, 318, 350, 363, 367, 381, 398, 410, 450, 466, 499, 521, 532, 538, 562, 618, 628, 644, 687, 700, 716, 717, 723, 753, 759, 774, 788, 814, 837, 851, 861, 864, 877, 887, 897, 910, 924, 933, 940, 954, 971, 976, 989, 996, 1001, 1004, 1008, 1019, 1036, 1049, 1058, 1089, 1099, 1109, 1117, 1130, 1144, 1168, 1174, 1176, 1199, 1209, 1220, 1224, 1239, 1244, 1249, 1262, 1294, 1307, 1313, 1319, 1332, 1335, 1340, 1348, 1359, 1362, 1380, 1380, 1404, 1414, 1424, 1427, 1464, 1473, 1476, 1483, 1485, 1489, 1489, 1494, 1495, 1503, 1517, 1526, 1527, 1535, 1635, 1656, 1833, 2977, 3012, 3015, 3020, 3021, 3025, 3030, 3050, 3055, 3064, 3072, 3082, 3105, 3106, 3107, 3109, 3116, 3136, 3137, 3154, 3156, 3168, 3168, 3187, 3198, 3208, 3454, 3528
Zero-point energy: 1174 kJ/mol
Entropy at 298.15 K (vibrations below 60 cm^-1 counted as 60): 666.0 J/(mol K)
Rotational constants (GHz): 0.300, 0.159, 0.126

52
CP(C)[C@H]1C[C@]2(C)OCCC[C@H]2[C@@]1(NCc1ccccc1)C(=O)O C19H28NO3P
H 0.458 2.761 5.598
C 2.441 0.268 -1.213
C -1.024 3.445 2.101
C 0.500 1.743 1.050
H -1.580 1.702 -0.473
H -1.433 3.644 1.118
H 1.547 -0.751 0.411
H 3.630 -2.056 -2.446
C -0.980 3.885 4.469
H 1.473 1.301 1.282
C -1.006 -1.383 -0.500
O -0.098 0.753 -2.857
C 0.524 2.266 3.510
H -0.644 0.101 1.431
H 1.322 1.544 3.628
P -2.370 -1.651 -1.749
H 3.900 -0.511 0.163
C 0.039 2.952 4.620
C -0.543 0.867 -1.749
C -0.167 -0.042 -0.561
C 0.030 -2.537 -0.560
O 2.427 -2.633 -0.862
H -3.717 -0.468 -0.056
N -0.488 0.731 0.655
O -1.428 1.825 -1.434
H 0.073 -1.700 -3.070
H 2.515 1.259 -0.766
C -3.093 -3.156 -0.974
H -1.513 -1.394 0.469
H 4.433 -2.573 -0.965
H -4.049 -3.352 -1.459
H 4.579 -0.088 -1.404
C 1.242 -1.941 -1.257
H 0.640 2.420 0.205
H 1.210 -3.058 -3.063
H -3.264 -3.023 0.096
C 1.068 -2.016 -2.771
C -3.645 -0.469 -1.146
C 3.713 -0.535 -0.914
H 0.324 -2.842 0.445
H 1.774 -1.398 -3.317
H -4.604 -0.784 -1.558
C 3.600 -1.991 -1.355
H -1.356 4.422 5.328
H -2.458 -4.026 -1.130
C -0.003 2.505 2.244
C -1.510 4.132 3.205
H 2.306 0.412 -2.284
C 1.290 -0.541 -0.636
H -0.344 -3.417 -1.080
H -3.443 0.537 -1.501
H -2.298 4.862 3.082

CP(C)[C@H]1C[C@@]23[C@H](CCNN[C@H]12)CC[C@H]3C(C)(C)C, C16H31N2P

Harmonic vibrations (cm^-1): 24, 52, 63, 97, 124, 142, 160, 182, 191, 203, 206, 219, 224, 233, 241, 261, 269, 286, 306, 313, 326, 334, 360, 376, 386, 402, 435, 438, 481, 512, 538, 567, 612, 640, 642, 686, 714, 729, 729, 754, 801, 813, 823, 851, 866, 881, 887, 898, 903, 921, 934, 942, 954, 960, 963, 964, 968, 981, 1000, 1037, 1043, 1050, 1053, 1074, 1098, 1117, 1124, 1155, 1164, 1169, 1182, 1211, 1224, 1228, 1238, 1249, 1258, 1276, 1284, 1295, 1305, 1312, 1316, 1321, 1327, 1330, 1341, 1354, 1366, 1380, 1387, 1399, 1409, 1428, 1432, 1448, 1465, 1470, 1477, 1479, 1480, 1484, 1489, 1491, 1492, 1501, 1507, 1509, 1514, 1518, 1527, 1532, 1540, 2978, 3006, 3018, 3024, 3024, 3024, 3027, 3027, 3033, 3039, 3048, 3060, 3063, 3065, 3073, 3084, 3089, 3094, 3096, 3098, 3107, 3111, 3113, 3114, 3118, 3125, 3130, 3132, 3135, 3487, 3559
Zero-point energy: 1195 kJ/mol
Entropy at 298.15 K (vibrations below 60 cm^-1 counted as 60): 597.9 J/(mol K)
Rotational constants (GHz): 0.463, 0.277, 0.239

50
CP(C)[C@H]1C[C@@]23[C@H](CCNN[C@H]12)CC[C@H]3C(C)(C)C C16H31N2P
H -1.521 1.977 -4.647
C 1.874 -0.324 2.557
H -0.216 -1.069 4.171
H 0.356 0.522 4.662
H 1.461 -3.084 -1.703
C 0.513 1.732 2.305
H 0.476 0.164 -1.932
H 2.212 -0.635 -2.895
C -3.030 2.691 -2.076
H -3.512 1.715 -2.002
C -0.200 -0.015 3.893
H 1.904 -1.412 2.629
H -0.489 2.167 2.319
H 2.395 0.076 3.428
H -0.106 -2.322 2.490
C 0.500 0.629 -0.938
H -1.407 0.129 1.568
H -1.228 0.353 3.902
N 2.747 -0.045 -0.969
C 1.123 -2.050 -1.615
C -0.772 -1.945 1.714
H 0.350 -1.911 -2.375
H 1.397 -1.814 0.458
H -0.209 1.032 -3.960
H -1.378 -2.794 -0.218
H -0.999 1.922 -0.009
C 2.343 -1.101 -1.918
H 2.106 1.784 -1.379
H 0.997 1.975 1.362
C -0.118 -0.458 -0.067
H 2.949 -0.463 -0.073
H -3.465 3.239 -2.911
C -0.488 -2.725 0.411
H -3.227 3.255 -1.165
H -1.896 0.561 -3.652
C -0.472 -0.425 1.455
H -2.373 -0.168 -0.246
P -1.215 2.537 -2.322
C -1.216 1.406 -3.771
N 1.857 1.065 -0.709
H -1.789 -2.094 2.076
H 3.240 -1.716 -1.996
H 1.086 2.199 3.109
H -1.555 -0.540 -1.784
C 0.448 0.220 2.523
C 0.545 -1.818 -0.233
H 2.427 -0.004 1.676
C -0.842 1.379 -0.943
H -0.134 -3.736 0.608
C -1.449 -0.062 -0.810

CP(C)[C@H]1C[C@H]2[C@H]1OCC[C@H]2NN[C@@H](O)c1ccc2cocc2c1, C18H25N2O3P

Harmonic vibrations (cm^-1): 19, 20, 36, 51, 66, 68, 93, 103, 129, 145, 181, 194, 204, 208, 217, 222, 230, 242, 264, 279, 290, 330, 348, 382, 405, 412, 425, 442, 473, 493, 534, 560, 581, 594, 615, 633, 635, 671, 680, 688, 700, 731, 736, 752, 761, 768, 798, 817, 819, 828, 832, 852, 875, 882, 890, 907, 916, 923, 947, 958, 968, 980, 983, 1014, 1023, 1030, 1042, 1068, 1076, 1083, 1108, 1131, 1140, 1150, 1160, 1162, 1178, 1189, 1202, 1217, 1227, 1239, 1242, 1253, 1260, 1261, 1277, 1291, 1308, 1313, 1325, 1329, 1333, 1350, 1362, 1375, 1391, 1399, 1412, 1416, 1435, 1449, 1453, 1467, 1467, 1468, 1476, 1483, 1484, 1502, 1507, 1521, 1528, 1588, 1602, 1698, 2931, 2975, 2980, 3001, 3020, 3023, 3028, 3048, 3048, 3073, 3087, 3109, 3109, 3112, 3123, 3134, 3140, 3177, 3190, 3210, 3285, 3290, 3416, 3446, 3747
Zero-point energy: 1082 kJ/mol
Entropy at 298.15 K (vibrations below 60 cm^-1 counted as 60): 659.7 J/(mol K)
Rotational constants (GHz): 0.472, 0.090, 0.080

49
CP(C)[C@H]1C[C@H]2[C@H]1OCC[C@H]2NN[C@@H](O)c1ccc2cocc2c1 C18H25N2O3P
H -4.462 2.844 0.173
C 2.004 -3.892 -3.417
H -2.900 1.171 1.152
P -2.392 3.558 1.298
N 1.531 -0.754 -0.078
H -0.333 -1.655 1.023
H 3.352 -5.643 -3.847
H 0.274 2.775 1.233
H 0.785 1.602 4.837
C 1.270 -3.124 -4.392
C 1.119 -2.516 -1.665
C 0.445 -2.037 -3.968
H -4.169 4.587 0.001
C 1.743 1.459 2.907
C 0.156 1.693 1.133
H 2.298 1.500 0.816
H -4.220 2.730 2.715
H 2.451 -4.132 -1.288
H -0.979 0.434 -0.283
C -3.452 3.501 2.795
O 2.420 -4.718 -5.443
C 0.381 -1.753 -2.641
H -2.825 3.293 3.660
C -0.922 1.468 0.048
C -3.697 3.604 0.005
H -3.249 3.446 -0.976
C 1.910 -3.561 -2.032
O -0.671 1.770 3.441
C 1.567 -3.677 -5.607
H 2.481 -0.716 -0.438
H 0.423 0.104 3.965
O -0.329 -2.123 0.178
H -0.948 0.187 2.181
H 2.619 0.937 3.304
H 2.298 -0.769 1.787
H 1.271 -3.464 -6.617
C 1.016 -2.110 -0.225
H -0.115 -1.457 -4.688
C -0.892 1.283 2.140
H 1.589 -2.819 0.394
N 1.490 -0.386 1.300
C -1.984 1.766 1.172
C 2.683 -4.848 -4.121
C 1.501 1.068 1.435
C 0.565 1.185 3.857
H -0.233 -0.940 -2.280
H 1.970 2.526 2.931
H -0.905 2.136 -0.811
H -3.934 4.468 2.936

CP(C)[C@H]1C[C@H]2[C@H]1OCC[C@@H]2NN[C@@H](O)c1ccc2cocc2c1, C18H25N2O3P

Harmonic vibrations (cm^-1): 16, 20, 23, 51, 58, 69, 82, 96, 145, 160, 182, 190, 203, 206, 214, 226, 229, 254, 259, 281, 289, 320, 330, 365, 372, 402, 430, 440, 453, 466, 532, 555, 566, 577, 589, 611, 618, 655, 662, 689, 696, 724, 731, 748, 757, 767, 772, 812, 819, 828, 858, 862, 871, 881, 906, 907, 913, 923, 942, 960, 968, 975, 977, 1014, 1023, 1042, 1055, 1070, 1076, 1086, 1106, 1138, 1146, 1156, 1158, 1171, 1183, 1192, 1197, 1214, 1225, 1238, 1239, 1253, 1259, 1264, 1280, 1283, 1289, 1313, 1323, 1328, 1337, 1340, 1345, 1374, 1384, 1394, 1401, 1414, 1424, 1438, 1451, 1467, 1468, 1476, 1483, 1487, 1490, 1494, 1506, 1514, 1526, 1585, 1599, 1695, 2931, 2944, 2985, 3009, 3020, 3022, 3044, 3047, 3057, 3063, 3101, 3108, 3110, 3118, 3121, 3123, 3135, 3178, 3200, 3203, 3284, 3290, 3465, 3525, 3832
Zero-point energy: 1081 kJ/mol
Entropy at 298.15 K (vibrations below 60 cm^-1 counted as 60): 663.2 J/(mol K)
Rotational constants (GHz): 0.777, 0.069, 0.065

49
CP(C)[C@H]1C[C@H]2[C@H]1OCC[C@@H]2NN[C@@H](O)c1ccc2cocc2c1 C18H25N2O3P
C -1.811 -6.059 0.733
H -2.743 -5.990 1.298
O -1.644 -3.173 -0.952
C 0.022 3.737 -1.609
C -1.428 -3.458 1.643
H -0.668 4.975 -3.197
H -1.984 -5.716 -0.286
N 1.275 1.178 -0.593
C -1.540 -2.645 0.342
H 0.919 7.636 -3.482
C 1.013 5.856 -2.109
C 2.742 6.780 -1.015
C 1.897 4.482 -0.231
C -0.215 -1.988 0.656
H 0.577 -2.680 0.361
H -1.493 -7.101 0.702
H -0.262 -6.609 3.316
C -0.534 -2.265 2.145
C -0.630 -5.588 3.231
P -0.487 -5.035 1.483
H -0.200 2.074 0.516
C 0.952 3.547 -0.523
H 0.642 -1.811 -1.841
C 0.037 4.851 -2.387
O 1.629 2.260 1.445
H 1.426 0.008 1.021
C 0.848 2.257 0.251
N 1.230 -0.101 0.030
H -2.393 -1.417 -1.726
C -1.504 -2.052 -1.834
H 2.593 4.322 0.580
H -1.498 -2.460 -2.842
H 2.224 1.346 -0.902
H 1.196 2.821 2.093
H -2.363 -3.633 2.180
H 0.301 -2.509 2.798
H -2.343 -1.906 0.490
C 1.947 5.667 -1.026
C 1.319 7.068 -2.664
H -0.260 -0.365 -2.284
O 2.363 7.625 -2.004
C -0.071 -0.725 -0.151
H -1.145 -1.488 2.604
H -0.695 2.950 -1.802
H 3.569 7.100 -0.409
H -0.013 -4.956 3.869
C -0.240 -1.215 -1.600
H -1.662 -5.552 3.586
H -0.895 -0.037 0.097

CP(C)[C@H]1C[C@H]2C[C@H](C=O)[C@@H]2CCN1, C11H20NOP

Harmonic vibrations (cm^-1): 41, 55, 71, 98, 122, 151, 174, 185, 201, 226, 230, 262, 275, 306, 317, 349, 364, 410, 477, 492, 548, 608, 679, 715, 725, 728, 757, 793, 815, 831, 868, 877, 903, 910, 932, 940, 955, 966, 994, 1024, 1041, 1064, 1083, 1117, 1124, 1140, 1151, 1175, 1195, 1207, 1242, 1256, 1262, 1284, 1292, 1307, 1319, 1329, 1337, 1352, 1367, 1372, 1390, 1410, 1418, 1420, 1462, 1466, 1471, 1478, 1479, 1484, 1490, 1496, 1508, 1768, 2911, 2916, 2981, 3013, 3021, 3030, 3036, 3039, 3060, 3062, 3069, 3070, 3075, 3086, 3103, 3123, 3123, 3129, 3137, 3560
Zero-point energy: 782 kJ/mol
Entropy at 298.15 K (vibrations below 60 cm^-1 counted as 60): 514.1 J/(mol K)
Rotational constants (GHz): 1.401, 0.315, 0.292

34
CP(C)[C@H]1C[C@H]2C[C@H](C=O)[C@@H]2CCN1 C11H20NOP
H -1.131 0.438 -2.695
H 2.632 2.766 -0.087
H 0.386 -4.269 1.638
H 1.385 -3.097 0.787
H -2.722 0.056 -0.993
O 0.848 4.204 -1.308
H 0.481 3.471 -3.137
H -1.278 2.001 -1.902
N -1.094 -0.820 -0.021
C -1.918 -2.527 2.545
H 0.352 2.032 0.424
H -2.435 -2.759 1.612
H -2.460 -1.737 3.065
P -0.163 -2.022 2.326
H -0.914 0.182 1.836
C 0.372 -3.308 1.126
H 0.943 -0.057 -1.698
C 1.026 0.048 0.946
C 2.275 1.850 -0.549
H 3.077 1.113 -0.596
H -0.283 -3.371 0.258
C 0.932 3.328 -2.137
C -0.360 -0.545 1.217
C -0.934 0.973 -1.764
C -1.743 0.355 -0.618
H 2.146 1.734 -2.815
C 0.974 1.234 0.009
H -1.918 1.119 0.149
C 0.547 0.925 -1.437
H 1.666 -0.719 0.495
H -1.805 -1.509 0.171
H 1.477 0.329 1.901
C 1.583 1.999 -1.919
H -1.946 -3.417 3.172

CP(C)[C@H]1C[C@H]2C[C@@H](C=O)[C@H]2CCN1, C11H20NOP

Harmonic vibrations (cm^-1): 32, 57, 68, 89, 132, 161, 173, 190, 196, 224, 238, 254, 288, 303, 310, 337, 373, 415, 484, 509, 537, 616, 684, 695, 732, 750, 757, 805, 817, 828, 868, 892, 906, 912, 931, 948, 966, 967, 992, 1014, 1023, 1067, 1094, 1112, 1125, 1134, 1175, 1184, 1195, 1202, 1235, 1249, 1266, 1274, 1290, 1308, 1316, 1330, 1336, 1344, 1364, 1368, 1394, 1402, 1414, 1418, 1464, 1466, 1478, 1480, 1481, 1492, 1500, 1501, 1512, 1770, 2896, 2910, 2930, 3027, 3028, 3031, 3032, 3040, 3056, 3068, 3068, 3076, 3080, 3086, 3113, 3118, 3125, 3129, 3131, 3498
Zero-point energy: 781 kJ/mol
Entropy at 298.15 K (vibrations below 60 cm^-1 counted as 60): 514.0 J/(mol K)
Rotational constants (GHz): 1.259, 0.318, 0.295

34
CP(C)[C@H]1C[C@H]2C[C@@H](C=O)[C@H]2CCN1 C11H20NOP
C -2.622 2.102 1.884
H -3.306 2.940 2.015
H -0.468 0.530 -1.151
H -0.759 3.356 -1.147
H -1.488 -2.819 -1.245
C -0.459 -1.263 0.044
H -0.448 -1.673 -2.113
H -2.433 1.670 2.866
H -2.257 2.419 -0.962
H -2.191 4.113 -0.447
C 1.027 -1.694 0.194
P -1.054 2.737 1.174
H -1.026 -1.651 0.893
H 1.479 2.334 0.961
H 3.178 0.983 0.361
C -0.594 -2.205 -1.173
N 1.195 1.517 0.433
C 2.228 0.498 0.589
C 2.053 -0.705 -0.333
H -0.139 0.634 1.846
H 3.020 -1.211 -0.408
H 2.622 -3.761 -1.432
H 0.529 -3.804 -0.152
H 1.312 -1.988 1.205
O 1.648 -2.885 -2.951
H 2.288 0.132 1.626
H -1.884 0.298 -0.142
C -1.626 3.184 -0.510
H 1.798 -0.362 -1.338
H -3.106 1.357 1.252
C 0.703 -2.907 -0.749
C 1.729 -3.216 -1.791
C -0.795 0.203 -0.162
C -0.153 1.138 0.863